## Bond lengths and angles (calculated, gas phase, atoms numbered as in the SMILES, hydrogens last)

### O=C(O)O/N=C(\CC(=O)c1ncn[nH]1)[C@H]1CN1

{"bond": "O1=C2", "length_angstrom": 1.186}
{"bond": "C2-O3", "length_angstrom": 1.323}
{"bond": "C2-O4", "length_angstrom": 1.383}
{"bond": "O4-N5", "length_angstrom": 1.410}
{"bond": "N5=C6", "length_angstrom": 1.278}
{"bond": "C6-C7", "length_angstrom": 1.495}
{"bond": "C7-C8", "length_angstrom": 1.515}
{"bond": "C8=O9", "length_angstrom": 1.211}
{"bond": "C8-C10", "length_angstrom": 1.474}
{"bond": "C10:N11", "length_angstrom": 1.323}
{"bond": "N11:C12", "length_angstrom": 1.356}
{"bond": "C12:N13", "length_angstrom": 1.327}
{"bond": "N13:N14", "length_angstrom": 1.340}
{"bond": "C6-C15", "length_angstrom": 1.477}
{"bond": "C15-C16", "length_angstrom": 1.489}
{"bond": "C16-N17", "length_angstrom": 1.466}
{"bond": "N14:C10", "length_angstrom": 1.342}
{"bond": "N17-C15", "length_angstrom": 1.456}
{"bond": "O3-H18", "length_angstrom": 0.972}
{"bond": "C7-H19", "length_angstrom": 1.089}
{"bond": "C7-H20", "length_angstrom": 1.091}
{"bond": "C12-H21", "length_angstrom": 1.075}
{"bond": "N14-H22", "length_angstrom": 1.006}
{"bond": "C15-H23", "length_angstrom": 1.083}
{"bond": "C16-H24", "length_angstrom": 1.079}
{"bond": "C16-H25", "length_angstrom": 1.081}
{"bond": "N17-H26", "length_angstrom": 1.014}

{"angle": "O1-C2-O3", "value_degrees": 126.0}
{"angle": "O1-C2-O4", "value_degrees": 118.7}
{"angle": "O3-C2-O4", "value_degrees": 115.2}
{"angle": "C2-O4-N5", "value_degrees": 113.2}
{"angle": "O4-N5-C6", "value_degrees": 110.7}
{"angle": "N5-C6-C7", "value_degrees": 123.4}
{"angle": "N5-C6-C15", "value_degrees": 117.6}
{"angle": "C7-C6-C15", "value_degrees": 118.9}
{"angle": "C6-C7-C8", "value_degrees": 110.8}
{"angle": "C7-C8-O9", "value_degrees": 124.1}
{"angle": "C7-C8-C10", "value_degrees": 115.7}
{"angle": "O9-C8-C10", "value_degrees": 120.2}
{"angle": "C8-C10-N11", "value_degrees": 127.4}
{"angle": "C8-C10-N14", "value_degrees": 122.5}

### COC(=O)[C@H]1CC[C@H](CCl)C1

{"bond": "C1-O2", "length_angstrom": 1.432}
{"bond": "O2-C3", "length_angstrom": 1.344}
{"bond": "C3=O4", "length_angstrom": 1.205}
{"bond": "C3-C5", "length_angstrom": 1.506}
{"bond": "C5-C6", "length_angstrom": 1.560}
{"bond": "C6-C7", "length_angstrom": 1.531}
{"bond": "C7-C8", "length_angstrom": 1.525}
{"bond": "C8-C9", "length_angstrom": 1.508}
{"bond": "C9-Cl10", "length_angstrom": 1.791}
{"bond": "C8-C11", "length_angstrom": 1.530}
{"bond": "C11-C5", "length_angstrom": 1.534}
{"bond": "C1-H12", "length_angstrom": 1.087}
{"bond": "C1-H13", "length_angstrom": 1.087}
{"bond": "C1-H14", "length_angstrom": 1.084}
{"bond": "C5-H15", "length_angstrom": 1.089}
{"bond": "C6-H16", "length_angstrom": 1.090}
{"bond": "C6-H17", "length_angstrom": 1.087}
{"bond": "C7-H18", "length_angstrom": 1.094}
{"bond": "C7-H19", "length_angstrom": 1.088}
{"bond": "C8-H20", "length_angstrom": 1.093}
{"bond": "C9-H21", "length_angstrom": 1.088}
{"bond": "C9-H22", "length_angstrom": 1.087}
{"bond": "C11-H23", "length_angstrom": 1.093}
{"bond": "C11-H24", "length_angstrom": 1.088}

{"angle": "C1-O2-C3", "value_degrees": 114.5}
{"angle": "O2-C3-O4", "value_degrees": 123.2}
{"angle": "O2-C3-C5", "value_degrees": 110.9}
{"angle": "O4-C3-C5", "value_degrees": 125.9}
{"angle": "C3-C5-C6", "value_degrees": 109.4}
{"angle": "C3-C5-C11", "value_degrees": 111.8}
{"angle": "C6-C5-C11", "value_degrees": 105.6}
{"angle": "C5-C6-C7", "value_degrees": 105.3}
{"angle": "C6-C7-C8", "value_degrees": 103.7}
{"angle": "C7-C8-C9", "value_degrees": 115.2}
{"angle": "C7-C8-C11", "value_degrees": 102.3}
{"angle": "C9-C8-C11", "value_degrees": 112.1}
{"angle": "C8-C9-Cl10", "value_degrees": 111.7}
{"angle": "C8-C11-C5", "value_degrees": 104.5}